Geometry and vibrations, calculated (isolated molecules, Å, at the energy minimum)

O=[N+]([O-])N[C@@H]1CCC[C@@H](C2CC2)C1, C9H16N2O2:

29
O=[N+]([O-])N[C@@H]1CCC[C@@H](C2CC2)C1 C9H16N2O2
O -2.133 2.825 -2.624
N -1.454 1.821 -2.770
O -1.204 1.262 -3.824
N -0.963 1.251 -1.618
C 0.212 0.380 -1.736
C -0.203 -1.056 -2.045
C -0.969 -1.686 -0.887
C -0.166 -1.619 0.407
C 0.216 -0.182 0.753
C 1.028 -0.105 2.018
C 0.977 1.139 2.857
C 0.327 -0.129 3.344
C 0.972 0.455 -0.415
H -0.948 1.967 -0.906
H 0.838 0.760 -2.546
H 0.710 -1.627 -2.235
H -0.790 -1.071 -2.960
H -1.916 -1.157 -0.753
H -1.215 -2.720 -1.130
H -0.729 -2.053 1.235
H 0.751 -2.210 0.301
H -0.711 0.379 0.924
H 1.983 -0.615 1.975
H 0.326 1.935 2.524
H 1.879 1.468 3.350
H 0.791 -0.655 4.163
H -0.753 -0.172 3.330
H 1.226 1.492 -0.182
H 1.917 -0.078 -0.549

Frequencies (harmonic, cm-1): 58, 70, 72, 99, 143, 161, 226, 252, 278, 310, 385, 429, 432, 481, 491, 546, 572, 687, 772, 777, 789, 809, 831, 850, 871, 890, 908, 914, 957, 980, 1005, 1024, 1050, 1061, 1069, 1076, 1085, 1119, 1137, 1142, 1168, 1199, 1204, 1224, 1237, 1283, 1290, 1302, 1334, 1336, 1354, 1381, 1385, 1389, 1390, 1424, 1433, 1438, 1473, 1486, 1490, 1495, 1506, 1519, 1651, 2990, 3011, 3024, 3034, 3040, 3058, 3071, 3077, 3088, 3114, 3138, 3141, 3145, 3226, 3239, 3582
Zero-point energy: 6.892 eV
Entropy at 298.15 K (vibrations below 60 cm^-1 counted as 60): 460.0 J/(mol K)
Rotational constants (GHz): 1.438, 0.442, 0.378

O=[N+]([O-])N[C@@H]1CCC[C@H](C2CC2)C1, C9H16N2O2:

29
O=[N+]([O-])N[C@@H]1CCC[C@H](C2CC2)C1 C9H16N2O2
O 3.959 0.662 -2.330
N 3.268 0.903 -1.353
O 2.907 2.003 -0.976
N 2.918 -0.184 -0.575
C 1.684 -0.075 0.202
C 1.594 -1.303 1.097
C 0.331 -1.244 1.951
C -0.918 -1.090 1.090
C -0.826 0.130 0.176
C -2.050 0.266 -0.690
C -2.452 1.619 -1.199
C -3.275 0.935 -0.140
C 0.443 0.059 -0.672
H 3.012 -1.007 -1.155
H 1.791 0.814 0.824
H 1.564 -2.201 0.469
H 2.485 -1.370 1.720
H 0.405 -0.395 2.636
H 0.261 -2.141 2.567
H -1.045 -1.983 0.469
H -1.806 -1.012 1.718
H -0.762 1.026 0.806
H -2.222 -0.567 -1.362
H -1.847 2.461 -0.893
H -2.865 1.694 -2.193
H -3.214 1.325 0.866
H -4.243 0.548 -0.419
H 0.381 -0.815 -1.332
H 0.520 0.945 -1.303

Frequencies (harmonic, cm-1): 59, 62, 70, 116, 119, 155, 216, 252, 297, 324, 379, 388, 438, 459, 492, 516, 598, 651, 769, 778, 792, 814, 832, 853, 876, 893, 923, 936, 963, 971, 995, 1035, 1050, 1060, 1076, 1092, 1109, 1128, 1137, 1151, 1172, 1202, 1208, 1225, 1249, 1275, 1288, 1306, 1323, 1330, 1362, 1370, 1380, 1385, 1392, 1404, 1439, 1449, 1474, 1486, 1491, 1497, 1509, 1520, 1655, 2989, 3005, 3011, 3015, 3029, 3078, 3081, 3086, 3087, 3098, 3139, 3140, 3146, 3227, 3240, 3563
Zero-point energy: 6.890 eV
Entropy at 298.15 K (vibrations below 60 cm^-1 counted as 60): 462.7 J/(mol K)
Rotational constants (GHz): 1.199, 0.472, 0.365

O=Cc1cccc(OCO)c1, C8H8O3:

19
O=Cc1cccc(OCO)c1 C8H8O3
O 1.535 1.906 2.303
C 0.488 1.330 2.490
C -0.211 0.513 1.476
C -1.418 -0.088 1.807
C -2.080 -0.861 0.856
C -1.536 -1.016 -0.408
C -0.321 -0.404 -0.734
O 0.110 -0.618 -2.013
C 1.248 0.093 -2.445
O 2.429 -0.367 -1.869
C 0.356 0.355 0.207
H -0.023 1.391 3.468
H -1.832 0.045 2.798
H -3.019 -1.337 1.095
H -2.035 -1.604 -1.165
H 1.246 -0.028 -3.526
H 1.164 1.145 -2.178
H 2.585 -1.264 -2.172
H 1.315 0.808 0.010

Frequencies (harmonic, cm-1): 55, 104, 118, 161, 208, 252, 291, 362, 388, 445, 450, 524, 573, 639, 657, 696, 748, 802, 903, 915, 970, 993, 1012, 1019, 1044, 1085, 1102, 1111, 1171, 1189, 1274, 1295, 1317, 1361, 1403, 1416, 1448, 1490, 1522, 1535, 1643, 1647, 1755, 2931, 3068, 3129, 3181, 3198, 3212, 3225, 3839
Zero-point energy: 4.022 eV
Entropy at 298.15 K (vibrations below 60 cm^-1 counted as 60): 408.7 J/(mol K)
Rotational constants (GHz): 1.509, 0.889, 0.578

c1cc2c(C3CC3)c[nH]c2cc1C1CC1, C14H15N:

30
c1cc2c(C3CC3)c[nH]c2cc1C1CC1 C14H15N
C 0.722 0.802 -1.623
C 1.258 0.653 -0.357
C 0.438 0.174 0.671
C 0.652 -0.108 2.065
C 1.915 0.074 2.807
C 3.010 -0.953 2.667
C 2.249 -0.831 3.958
C -0.540 -0.571 2.548
N -1.480 -0.596 1.537
C -0.903 -0.143 0.376
C -1.446 0.005 -0.899
C -0.622 0.484 -1.910
C -1.119 0.676 -3.297
C -2.161 -0.243 -3.883
C -2.520 1.173 -3.551
H 1.346 1.171 -2.426
H 2.294 0.898 -0.165
H 2.255 1.098 2.900
H 2.796 -1.807 2.042
H 4.032 -0.608 2.646
H 1.546 -1.614 4.195
H 2.757 -0.401 4.808
H -0.800 -0.887 3.544
H -2.427 -0.904 1.635
H -2.481 -0.250 -1.092
H -0.366 1.029 -3.987
H -2.064 -0.514 -4.923
H -2.535 -1.025 -3.240
H -2.670 1.866 -4.365
H -3.134 1.350 -2.680

Frequencies (harmonic, cm-1): 35, 40, 87, 114, 134, 169, 226, 239, 283, 326, 379, 404, 424, 455, 476, 537, 578, 626, 643, 655, 752, 769, 791, 795, 808, 810, 821, 830, 838, 860, 904, 906, 925, 937, 960, 962, 1049, 1051, 1052, 1071, 1074, 1077, 1104, 1115, 1134, 1134, 1152, 1177, 1204, 1206, 1221, 1231, 1260, 1262, 1310, 1337, 1369, 1400, 1424, 1448, 1471, 1475, 1488, 1513, 1518, 1544, 1608, 1624, 1678, 3141, 3144, 3144, 3145, 3151, 3166, 3169, 3173, 3191, 3227, 3232, 3241, 3245, 3254, 3699
Zero-point energy: 6.919 eV
Entropy at 298.15 K (vibrations below 60 cm^-1 counted as 60): 468.7 J/(mol K)
Rotational constants (GHz): 1.793, 0.307, 0.274